**Enthalpies of isomers of C8H10O2S2, computed (gas phase, 298.15 K, machine-learned potential, ±0.2 kcal/mol)**

| isomer | ΔH relative to the lowest isomer listed (kcal/mol) |
| --- | --- |
| C[S@@](=O)/C=C/OCc1cccs1 | 0.0 |
| C[S@@](=O)/C=C\OCc1cccs1 | 2.5 |